**Isomers of C13H18N2O2, calculated (gas phase, 298.15 K, machine-learned potential, ±0.03 eV)**

isomer: relative enthalpy (eV)
CC(=O)Nc1cccc(NC(=O)CC(C)C)c1: 0.000
CC(=O)NCC(=O)N(C)Cc1ccc(C)cc1: 0.368
NC[C@@H](Cc1ccc([N+](=O)[O-])cc1)C1CCC1: 4.580